Proton affinities (computed, isolated molecules, 298.15 K, from a machine-learned potential, ±0.02 eV)

C=CN1CCC(C=O)CC1=O:

ion formed: atom, proton affinity (eV)
C=CN1CCC(C=O)CC1=[OH+]: O, 9.378

O=C(O)C=CO:

OC=CC(O)=[OH+]: O, 8.482